Calculated conformers (isolated molecules, atoms numbered as in the SMILES, hydrogens last, ±0.004 eV)

O=C(c1ccccc1)[C@H](CCO)c1noc(Br)n1

conformer: shape, energy above the lowest (eV)
1: O1-C2-C3-C4 -166°; O1-C2-C9-C10 4°; C2-C9-C10-C11 84°; C9-C10-C11-O12 -50°; C10-C11-O12-H29 -44°; hydrogen bond O12-H···O1 2.15 Å, 0.000
2: O1-C2-C3-C4 -164°; O1-C2-C9-C10 1°; C2-C9-C10-C11 168°; C9-C10-C11-O12 -61°; C10-C11-O12-H29 -70°, 0.027
3: O1-C2-C3-C4 -170°; O1-C2-C9-C10 8°; C2-C9-C10-C11 71°; C9-C10-C11-O12 58°; C10-C11-O12-H29 -178°, 0.040
4: O1-C2-C3-C4 -159°; O1-C2-C9-C10 -2°; C2-C9-C10-C11 -68°; C9-C10-C11-O12 -76°; C10-C11-O12-H29 88°; hydrogen bond O12-H···N18 2.13 Å, 0.049
5: O1-C2-C3-C4 -165°; O1-C2-C9-C10 3°; C2-C9-C10-C11 177°; C9-C10-C11-O12 -175°; C10-C11-O12-H29 -62°, 0.072

O=C(c1ccccc1)[C@H](Cc1cccnc1)c1ccccc1

1: O1-C2-C3-C4 -5°; O1-C2-C9-C10 19°; C2-C9-C10-C11 176°; C9-C10-C11-C12 92°; C2-C9-C17-C18 46°, 0.000
2: O1-C2-C3-C4 -8°; O1-C2-C9-C10 25°; C2-C9-C10-C11 69°; C9-C10-C11-C12 -95°; C2-C9-C17-C18 47°, 0.012
3: O1-C2-C3-C4 -7°; O1-C2-C9-C10 25°; C2-C9-C10-C11 71°; C9-C10-C11-C12 -90°; C2-C9-C17-C18 48°, 0.014
4: O1-C2-C3-C4 174°; O1-C2-C9-C10 18°; C2-C9-C10-C11 174°; C9-C10-C11-C12 -85°; C2-C9-C17-C18 45°, 0.015
5: O1-C2-C3-C4 -169°; O1-C2-C9-C10 4°; C2-C9-C10-C11 -79°; C9-C10-C11-C12 92°; C2-C9-C17-C18 -145°, 0.058

O=C(c1ccccc1)[C@H](F)c1cn[nH]n1

1: O1-C2-C3-C4 180°; O1-C2-C9-F10 17°; C2-C9-C11-C12 57°, 0.000
2: O1-C2-C3-C4 -1°; O1-C2-C9-F10 120°; C2-C9-C11-C12 50°, 0.027
3: O1-C2-C3-C4 17°; O1-C2-C9-F10 -148°; C2-C9-C11-C12 -100°, 0.042
4: O1-C2-C3-C4 6°; O1-C2-C9-F10 -131°; C2-C9-C11-C12 149°, 0.044